# Electron affinities of radicals, calculated (isolated molecules, 298.15 K, machine-learned potential, ±0.02 eV)

| radical | anion | electron affinity (eV) |
| --- | --- | --- |
| [O]C(=O)CC(=O)c1ccc(Cl)cc1 | O=C([O-])CC(=O)c1ccc(Cl)cc1 | 4.024 |
| O=C(O)[CH]C(=O)c1ccc(Cl)cc1 | O=C(O)[CH-]C(=O)c1ccc(Cl)cc1 | 3.549 |
| COC(=O)C1=NC(C=O)=C[N]1 | COC(=O)c1nc(C=O)c[n-]1 | 3.832 |
| [S]N1CCC(c2ccccc2)CC1 | [S-]N1CCC(c2ccccc2)CC1 | 1.417 |
| COC(=O)[CH]C#CCC#N | COC(=O)[CH-]C#CCC#N | 2.324 |
| COC(=O)CC#C[CH]C#N | COC(=O)CC#C[CH-]C#N | 2.127 |
| CCOC1c2cnn(C(F)(F)F)c2SCC1[N]OB(O)O | CCOC1c2cnn(C(F)(F)F)c2SCC1[N-]OB(O)O | 1.905 |
| CCOC1c2cnn(C(F)(F)F)c2SCC1NOB([O])O | CCOC1c2cnn(C(F)(F)F)c2SCC1NOB([O-])O | 3.642 |
| [NH]C(=O)c1ncc(S)cn1 | [NH-]C(=O)c1ncc(S)cn1 | 3.164 |
| NC(=O)c1ncc([S])cn1 | NC(=O)c1ncc([S-])cn1 | 3.225 |